Bonds broken and formed (computed, gas phase, 298.15 K, bond dissociation enthalpies in kcal/mol, ±0.4 kcal/mol):

CSC(C)Cl + water, O -> CSC(O)Cl + methane, C; broken C-C in CSC(C)Cl 83.9, O-H in water, O 118.6; formed C-O in CSC(O)Cl 90.0, C-H in methane, C 104.7; ΔH 202.5 - 194.7 = 7.8 kcal/mol